**Proton affinities, computed (isolated molecules, 298.15 K, ±0.6 kcal/mol)**

CC(=O)NC1COC(C(=O)O)C1:

ion formed: atom | proton affinity (kcal/mol)
CC(=[OH+])NC1COC(C(=O)O)C1: O | 219.7

O=[N+]([O-])C1Cc2nocc2CC1C(F)(F)F:

O=[N+]([O-])C1Cc2[nH+]occ2CC1C(F)(F)F: N | 206.0

C=Cc1cc(C(C)=O)ccc1C(F)(F)F:

C=Cc1cc(C(C)=[OH+])ccc1C(F)(F)F: O | 199.5

CONc1ccncn1:

CONc1cc[nH+]cn1: N | 226.9
CONc1ccnc[nH+]1: N | 220.2
CO[NH2+]c1ccncn1: N | 199.4

CC(C)(C)c1ccncc1N:

CC(C)(C)c1cc[nH+]cc1N: N | 233.0
CC(C)(C)c1ccncc1[NH3+]: N | 209.7

FC(F)(F)c1cccnc1Br:

FC(F)(F)c1ccc[nH+]c1Br: N | 209.7

O=C(O)c1cccnc1OS(=O)(=O)O:

O=C(O)c1ccc[nH+]c1OS(=O)(=O)O: N | 209.6
O=S(=O)(O)Oc1ncccc1C(O)=[OH+]: O | 196.2

NC(=O)C1CCC(Cc2ccccc2)C1:

NC(=[OH+])C1CCC(Cc2ccccc2)C1: O | 218.6

COC(=O)c1ccccc1CN:

COC(=O)c1ccccc1C[NH3+]: N | 233.4

C#CCCOC(=O)OCc1ccc(C#N)cc1:

C#CCCOC(=[OH+])OCc1ccc(C#N)cc1: O | 199.9
C#CCCOC(=O)OCc1ccc(C#[NH+])cc1: N | 196.9
C#CCC[OH+]C(=O)OCc1ccc(C#N)cc1: O | 181.4
C#CCCOC(=O)[OH+]Cc1ccc(C#N)cc1: O | 178.8